Computed reaction enthalpies from bond strengths (isolated molecules, 298.15 K, bond dissociation enthalpies in kJ/mol, ±2 kJ/mol):

C=CC(=O)OCO + OO -> OCOO + C=CC(=O)O
Broken: O-C in C=CC(=O)OCO 413.4, O-O in OO 209.5
Formed: O-O in OCOO 182.0, C-O in C=CC(=O)O 455.4
ΔH = 622.9 - 637.4 = -14.5 kJ/mol

C=CC(=O)OCOC + ClCl -> Cl + C=CC(=O)OCOCCl
Broken: H-C in C=CC(=O)OCOC 410.2, Cl-Cl in ClCl 242.0
Formed: H-Cl in Cl 431.1, C-Cl in C=CC(=O)OCOCCl 352.5
ΔH = 652.2 - 783.6 = -131.4 kJ/mol